Reaction enthalpies from bond strengths (computed, gas phase, 298.15 K, bond dissociation enthalpies in kJ/mol, machine-learned potential, ±1.9 kJ/mol):

CSc1nc(F)co1 + [H][H] (hydrogen) -> C (methane) + Fc1coc(S)n1
Broken: C-S in CSc1nc(F)co1 283, H-H in [H][H] (hydrogen) 435
Formed: C-H in C (methane) 438, S-H in Fc1coc(S)n1 330
ΔH = 718 - 768 = -50 kJ/mol